**Enthalpies of isomers (calculated, gas phase, 298.15 K)**

C11H15NO2 (±0.2 kcal/mol)

| isomer | relative enthalpy (kcal/mol) |
| --- | --- |
| C/N=C(\Cc1ccc(OC)cc1)OC | 0.0 |
| C/N=C(/Cc1ccc(OC)cc1)OC | 3.5 |

C5H12N2O (±0.18 kcal/mol)

| isomer | relative enthalpy (kcal/mol) |
| --- | --- |
| CN(C)CO/C=C\N | 0.0 |
| CN(C)CO/C=C/N | 3.2 |

C16H19NO3S (±0.9 kcal/mol)

| isomer | relative enthalpy (kcal/mol) |
| --- | --- |
| Cc1cc2c(S(=O)(=O)NC3CCCC3)cccc2cc1O | 0.0 |
| CC(C)(C)[C@H]1CSC[C@@H]1OC#COC(=O)c1ccncc1 | 72.9 |

C7H7ClN2O4S (±0.7 kcal/mol)

| isomer | relative enthalpy (kcal/mol) |
| --- | --- |
| CC(=O)CS(=O)(=O)c1ncc(O)c(Cl)n1 | 0.0 |
| COC(=O)c1nnc(S(C)(=O)=O)cc1Cl | 20.6 |

C6H12O3 (±0.19 kcal/mol)

| isomer | relative enthalpy (kcal/mol) |
| --- | --- |
| COC/C=C/[C@H](O)CO | 0.0 |
| COC/C=C\[C@H](O)CO | 0.1 |

C7H12O3 (±0.2 kcal/mol)

| isomer | relative enthalpy (kcal/mol) |
| --- | --- |
| CO[C@H]1CC[C@@H](C(=O)O)C1 | 0.0 |
| CO[C@H]1CC[C@H](C(=O)O)C1 | 0.5 |

C16H25NOS (±0.3 kcal/mol)

| isomer | relative enthalpy (kcal/mol) |
| --- | --- |
| CC(=O)[C@H]1CCS[C@@H](C#C[C@H]2CCN(C(C)C)C2)C1 | 0.0 |
| CC(=O)[C@H]1CCS[C@H](C#C[C@H]2CCN(C(C)C)C2)C1 | 0.1 |
| CC(=O)[C@H]1CCS[C@H](C#C[C@@H]2CCN(C(C)C)C2)C1 | 0.2 |
| CC(=O)[C@H]1CCS[C@@H](C#C[C@@H]2CCN(C(C)C)C2)C1 | 0.7 |

C7H12O2 (±0.19 kcal/mol)

| isomer | relative enthalpy (kcal/mol) |
| --- | --- |
| C1C[C@H]2COC[C@H]2CO1 | 0.0 |
| C1C[C@H]2COC[C@@H]2CO1 | 2.4 |